**Tautomeric equilibria, calculated (gas phase, 298.15 K, ±2 kJ/mol)**

| tautomer A | tautomer B | ΔH (A to B) (kJ/mol) | ΔG (A to B) (kJ/mol) |
| --- | --- | --- | --- |
| C=C(O)C1CN(CC)CCO1 | CCN1CCOC(C(C)=O)C1 | -45 | -47 |
| CCN1CCOC(=C(C)O)C1 | CCN1CCOC(C(C)=O)C1 | -37 | -38 |